**Electron affinities of radicals (calculated, gas phase, 298.15 K, ±0.02 eV)**

| radical | anion | electron affinity (eV) |
| --- | --- | --- |
| [NH]CC=CCCCl | [NH-]CC=CCCCl | 1.083 |
| CC([O])c1cccs1 | CC([O-])c1cccs1 | 2.341 |